# Geometry, calculated (gas phase, Å, at the energy minimum)

33
C10H17NO4S
H 2.32 0.38 2.49
H 3.24 1.93 -1.38
C -2.13 -0.66 1.76
O -3.05 -1.28 0.86
H 0.05 2.03 -0.36
H -2.68 -0.19 2.58
C 1.01 -0.47 1.02
C 2.94 1.13 0.59
H 1.67 -1.14 0.46
C -1.52 -0.74 -1.82
H 3.55 0.26 0.33
C 2.43 1.77 -0.68
H 1.21 1.54 1.82
N -1.45 -1.52 -3.12
O -2.46 -1.49 -3.80
H 3.61 1.85 1.08
C -0.19 -0.08 0.14
H 1.97 2.74 -0.46
C 0.18 1.05 -0.84
C 1.85 0.69 1.56
H -2.56 -0.80 -1.53
H -1.46 -1.41 2.19
H 0.35 -1.58 -1.29
O 1.48 0.96 -1.36
C -0.55 -1.25 -0.78
H 0.62 -1.06 1.86
H -0.98 -2.09 -0.24
C -1.36 0.40 1.01
S -1.05 0.98 -2.18
O -0.42 -2.11 -3.41
H -2.08 0.96 0.40
H -3.59 -1.90 1.35
H -0.96 1.12 1.74

Structure: O=[N+]([O-])[C@H]1C[C@@]2(CCO)CCCCO[C@H]2S1